Enthalpies of homolysis, calculated (gas phase, 298.15 K, ±2 kJ/mol)

C=CCCC=CC(F)F

bond	radicals formed	enthalpy of homolysis (kJ/mol)
C-H	C=CCCC=[C]C(F)F + [H]	470
C-H	[CH]=CCCC=CC(F)F + [H]	466
C-H	C=CCC[C]=CC(F)F + [H]	453
C-H	C=[C]CCC=CC(F)F + [H]	452
C-F	C=CCCC=C[CH]F + [F]	443
C-C	[CH]=CCCC=C + F[CH]F	442
C-C	[CH2]CC=C + [CH]=CC(F)F	429
C-C	[CH]=C + [CH2]CC=CC(F)F	421
C-H	C=CCCC=C[C](F)F + [H]	383
C-H	C=CC[CH]C=CC(F)F + [H]	360
C-H	C=C[CH]CC=CC(F)F + [H]	359
C-C	[CH2]C=C + [CH2]C=CC(F)F	255

COC(=O)c1ncns1

bond	radicals formed	enthalpy of homolysis (kJ/mol)
C-H	COC(=O)c1n[c]ns1 + [H]	478
C-C	CO[C]=O + [c]1ncns1	433
C-O	C[O] + O=[C]c1ncns1	423
C-H	[CH2]OC(=O)c1ncns1 + [H]	417
C-O	[CH3] + [O]C(=O)c1ncns1	378

CC(=O)C(C)(O)C#N

bond	radicals formed	enthalpy of homolysis (kJ/mol)
O-H	CC(=O)C(C)([O])C#N + [H]	451
C-H	[CH2]C(O)(C#N)C(C)=O + [H]	433
C-H	[CH2]C(=O)C(C)(O)C#N + [H]	403
C-C	C[C](O)C(C)=O + [C]#N	397
C-C	[CH3] + CC(O)([C]=O)C#N	375
C-O	C[C](C#N)C(C)=O + [OH]	337
C-C	C[C]=O + C[C](O)C#N	292
C-C	CC(=O)[C](O)C#N + [CH3]	288

C#CCCOc1ncc([Si](C)(C)C)cn1

bond	radicals formed	enthalpy of homolysis (kJ/mol)
C-H	[C]#CCCOc1ncc([Si](C)(C)C)cn1 + [H]	558
C-C	[C]#C + [CH2]COc1ncc([Si](C)(C)C)cn1	526
C-Si	C#CCCOc1nc[c]cn1 + C[Si](C)C	451
C-O	C#CCC[O] + C[Si](C)(C)c1cn[c]nc1	449
C-H	C#CCCOc1n[c]c([Si](C)(C)C)cn1 + [H]	440
C-H	C#CCCOc1ncc([Si]([CH2])(C)C)cn1 + [H]	425
C-H	C#CC[CH]Oc1ncc([Si](C)(C)C)cn1 + [H]	412
C-Si	C#CCCOc1ncc([Si](C)C)cn1 + [CH3]	385
C-H	C#C[CH]COc1ncc([Si](C)(C)C)cn1 + [H]	379
C-O	C#CC[CH2] + C[Si](C)(C)c1cnc([O])nc1	345
C-C	C#C[CH2] + [CH2]Oc1ncc([Si](C)(C)C)cn1	327

O=C(c1cccnn1)c1nnc[nH]1

bond	radicals formed	enthalpy of homolysis (kJ/mol)
C-H	O=C(c1cccnn1)c1nn[c][nH]1 + [H]	499
C-H	O=C(c1[c]ccnn1)c1nnc[nH]1 + [H]	481
C-H	O=C(c1c[c]cnn1)c1nnc[nH]1 + [H]	470
C-H	O=C(c1cc[c]nn1)c1nnc[nH]1 + [H]	461
N-H	O=C(C1=NN=C[N]1)c1cccnn1 + [H]	460
C-C	O=[C]c1cccnn1 + [c]1nnc[nH]1	455
C-C	O=[C]c1nnc[nH]1 + [c]1cccnn1	411

C=CCOC(=O)C(O)C(=O)OC

bond	radicals formed	enthalpy of homolysis (kJ/mol)
C-H	[CH]=CCOC(=O)C(O)C(=O)OC + [H]	467
O-H	C=CCOC(=O)C([O])C(=O)OC + [H]	465
C-H	C=[C]COC(=O)C(O)C(=O)OC + [H]	459
C-H	[CH2]OC(=O)C(O)C(=O)OCC=C + [H]	418
C-C	[CH]=C + [CH2]OC(=O)C(O)C(=O)OC	418
C-O	C=CC[O] + COC(=O)C(O)[C]=O	416
C-O	C=CCOC(=O)C(O)[C]=O + C[O]	416
C-O	C=CCOC(=O)[CH]C(=O)OC + [OH]	371
C-O	C=CCOC(=O)C(O)C([O])=O + [CH3]	371
C-H	C=C[CH]OC(=O)C(O)C(=O)OC + [H]	351
C-H	C=CCOC(=O)[C](O)C(=O)OC + [H]	340
C-O	[CH2]C=C + COC(=O)C(O)C([O])=O	314
C-C	C=CCOC(=O)[CH]O + CO[C]=O	310
C-C	C=CCO[C]=O + COC(=O)[CH]O	309

CC(C)(C)c1nc(N)co1

bond	radicals formed	enthalpy of homolysis (kJ/mol)
C-H	CC(C)(C)c1nc(N)[c]o1 + [H]	484
C-C	C[C](C)C + Nc1co[c]n1	460
C-N	CC(C)(C)c1n[c]co1 + [NH2]	459
C-H	[CH2]C(C)(C)c1nc(N)co1 + [H]	430
N-H	CC(C)(C)c1nc([NH])co1 + [H]	361
C-C	[CH3] + C[C](C)c1nc(N)co1	307

Fc1ncccc1Cl

bond	radicals formed	enthalpy of homolysis (kJ/mol)
C-F	[F] + Clc1[c]nccc1	523
C-H	Fc1nc[c]cc1Cl + [H]	480
C-H	Fc1ncc[c]c1Cl + [H]	480
C-H	Fc1n[c]ccc1Cl + [H]	458
C-Cl	Fc1[c]cccn1 + [Cl]	401